## Bond dissociation enthalpies (computed, gas phase, 298.15 K, some bonds left out, machine-learned potential, ±0.5 kcal/mol)

### O=C(O)C1CCSN1

bond: radicals formed | bond dissociation enthalpy (kcal/mol)
C-O: O=[C]C1CCSN1 + [OH] | 109.9
C-H: O=C(O)C1[CH]CSN1 + [H] | 98.1
C-H: O=C(O)C1C[CH]SN1 + [H] | 91.5
C-C: O=[C]O + [CH]1CCSN1 | 86.9
C-H: O=C(O)[C]1CCSN1 + [H] | 82.1
N-H: O=C(O)C1CCS[N]1 + [H] | 78.4

### C=CCC(=O)OCBr

C-H: [CH]=CCC(=O)OCBr + [H] | 110.4
C-H: C=[C]CC(=O)OCBr + [H] | 107.4
C-H: C=CCC(=O)O[CH]Br + [H] | 97.7
C-O: C=CC[C]=O + [O]CBr | 94.5
C-C: [CH]=C + [CH2]C(=O)OCBr | 94.3
C-O: C=CCC([O])=O + [CH2]Br | 85.1
C-H: C=C[CH]C(=O)OCBr + [H] | 80.9
C-C: [CH2]C=C + O=[C]OCBr | 77.8
C-Br: [CH2]OC(=O)CC=C + [Br] | 66.3

### C=Cc1ccnc(N)c1

C-C: [CH]=C + Nc1c[c]ccn1 | 115.6
C-H: C=Cc1[c]cnc(N)c1 + [H] | 114.1
C-H: C=Cc1[c]c(N)ncc1 + [H] | 112.9
C-H: [CH]=Cc1ccnc(N)c1 + [H] | 111.3
C-H: C=Cc1c[c]nc(N)c1 + [H] | 107.8
C-N: C=Cc1c[c]ncc1 + [NH2] | 105.2
C-H: C=[C]c1ccnc(N)c1 + [H] | 104.3
N-H: C=Cc1ccnc([NH])c1 + [H] | 95.0

### CN(C=O)CB(O)O

B-O: CN(C=O)C[B]O + [OH] | 150.2
O-H: CN(C=O)CB([O])O + [H] | 114.1
C-B: [CH2]N(C)C=O + O[B]O | 98.7
C-H: CN([C]=O)CB(O)O + [H] | 96.3
C-N: C[N]CB(O)O + [CH]=O | 94.2
C-H: [CH2]N(C=O)CB(O)O + [H] | 93.7
C-N: C[N]C=O + [CH2]B(O)O | 91.2
C-N: [CH3] + O=C[N]CB(O)O | 89.8
C-H: CN([CH]B(O)O)C=O + [H] | 88.5